Conformers, computed (isolated molecules, atoms numbered as in the SMILES, hydrogens last, machine-learned potential, ±0.4 kJ/mol)

C[Si](C)(C)n1cnc(NC(=O)Nc2ccncc2)n1:

| conformer | shape | relative energy (kJ/mol) |
| --- | --- | --- |
| 1 | C1-Si2-N5-C6 -1°; N7-C8-N9-C10 -3°; C8-N9-C10-O11 -179°; N9-C10-N12-C13 180°; C10-N12-C13-C14 0°; hydrogen bond N12-H···N7 1.90 Å | 0.00 |
| 2 | C1-Si2-N5-C6 -2°; N7-C8-N9-C10 180°; C8-N9-C10-O11 180°; N9-C10-N12-C13 180°; C10-N12-C13-C14 1°; hydrogen bond N12-H···N19 1.89 Å | 0.15 |
| 3 | C1-Si2-N5-C6 6°; N7-C8-N9-C10 -176°; C8-N9-C10-O11 178°; N9-C10-N12-C13 178°; C10-N12-C13-C14 -176°; hydrogen bond N12-H···N19 1.90 Å | 0.34 |
| 4 | C1-Si2-N5-C6 -179°; N7-C8-N9-C10 180°; C8-N9-C10-O11 -180°; N9-C10-N12-C13 180°; C10-N12-C13-C14 1°; hydrogen bond N12-H···N19 1.89 Å | 5.58 |
| 5 | C1-Si2-N5-C6 180°; N7-C8-N9-C10 0°; C8-N9-C10-O11 180°; N9-C10-N12-C13 180°; C10-N12-C13-C14 0°; hydrogen bond N12-H···N7 1.90 Å | 7.01 |

C[Si](C)(C)n1cnc(OC(F)(F)F)c1:

| conformer | shape | relative energy (kJ/mol) |
| --- | --- | --- |
| 1 | C1-Si2-N5-C6 0°; N7-C8-O9-C10 -179°; C8-O9-C10-F11 -180° | 0.00 |
| 2 | C1-Si2-N5-C6 -180°; N7-C8-O9-C10 -179°; C8-O9-C10-F11 60° | 2.20 |
| 3 | C1-Si2-N5-C6 -1°; N7-C8-O9-C10 0°; C8-O9-C10-F11 -61° | 2.28 |

C[Si](C)(C)n1cnc(S(=O)(=O)N[C@H]2C[C@@]2(S)CCO)c1:

| conformer | shape | relative energy (kJ/mol) |
| --- | --- | --- |
| 1 | C1-Si2-N5-C6 -71°; N7-C8-S9-O10 -58°; C8-S9-N12-C13 55°; S9-N12-C13-C14 81°; C14-C15-S16-H35 -139°; hydrogen bond N12-H···O19 2.23 Å | 0.00 |
| 2 | C1-Si2-N5-C6 -118°; N7-C8-S9-O10 49°; C8-S9-N12-C13 138°; S9-N12-C13-C14 -168°; C14-C15-S16-H35 -144°; hydrogen bond O19-H···N7 2.01 Å | 2.80 |
| 3 | C1-Si2-N5-C6 80°; N7-C8-S9-O10 49°; C8-S9-N12-C13 -46°; S9-N12-C13-C14 -155°; C14-C15-S16-H35 85° | 7.92 |
| 4 | C1-Si2-N5-C6 -23°; N7-C8-S9-O10 166°; C8-S9-N12-C13 51°; S9-N12-C13-C14 70°; C14-C15-S16-H35 92° | 12.30 |
| 5 | C1-Si2-N5-C6 -8°; N7-C8-S9-O10 -61°; C8-S9-N12-C13 52°; S9-N12-C13-C14 72°; C14-C15-S16-H35 -142° | 13.96 |